Calculated positions (nm), displacements from the relaxed shape (nm), forces (kJ/mol/nm, ±9) and work on the way back, half of force times distance (kJ/mol), distorted molecules. Atoms in the order of the SMILES, hydrogens last

N#CC[C@@H](N)O

atom x y z dx dy dz Fx Fy Fz work
N1 -0.0590 -0.2559 0.0338 0.0040 -0.0017 0.0008 -49 1531 453 1.2
C2 -0.0513 -0.1451 0.0709 -0.0033 0.0013 -0.0013 408 -902 -167 1.2
C3 -0.0265 -0.0037 0.1127 0.0011 0.0031 0.0023 -1320 -1099 -1283 3.9
C4 0.0070 0.0783 -0.0096 0.0013 0.0016 0.0042 214 -700 -1853 4.3
N5 0.1294 0.0305 -0.0714 0.0001 -0.0004 -0.0010 260 1776 76 0.4
O6 -0.1033 0.0777 -0.1024 0.0014 -0.0025 0.0001 265 1861 985 2.1
H7 -0.1198 0.0332 0.1525 -0.0008 0.0023 -0.0035 -104 186 372 0.4
H8 0.0517 -0.0022 0.1825 -0.0020 -0.0015 0.0001 924 74 1011 0.9
H9 0.0207 0.1820 0.0178 0.0023 0.0019 0.0002 -81 143 31 0.0
H10 0.1531 0.0852 -0.1559 0.0008 0.0001 -0.0033 -359 -426 852 1.6
H11 0.1236 -0.0645 -0.0978 -0.0002 0.0020 -0.0004 -168 -1104 -225 1.0
H12 -0.1217 -0.0083 -0.1345 -0.0010 0.0008 0.0003 10 -1338 -253 0.6

Sum of the work: 17.5 kJ/mol. Energy above the relaxed shape: 17.5 kJ/mol

NCC1=CCC[C@@H]1C(F)F

atom x y z dx dy dz Fx Fy Fz work
N1 -0.0615 0.2189 -0.1546 -0.0058 0.0082 -0.0115 196 1684 3401 13.2
C2 -0.0468 0.0776 -0.1768 0.0195 0.0088 0.0023 -8728 -1729 665 91.9
C3 -0.0386 -0.0409 -0.0626 0.0002 -0.0229 -0.0019 6446 9165 -4326 100.2
C4 -0.1245 -0.1164 -0.0129 0.0016 -0.0162 -0.0110 -5014 -586 2393 12.4
C5 -0.0717 -0.1721 0.1201 -0.0045 0.0012 0.0047 -281 -3623 -4122 11.2
C6 0.0731 -0.1505 0.1010 -0.0107 -0.0033 0.0014 -141 5694 2214 7.1
C7 0.1013 -0.0116 0.0075 0.0063 0.0103 -0.0029 -3117 -6249 -765 40.9
C8 0.1000 0.1030 0.0920 -0.0211 -0.0001 0.0004 9800 -4175 -7051 104.6
F9 0.2570 0.0856 0.1408 0.0151 -0.0067 -0.0134 -1082 -45 468 11.2
F10 0.0350 0.0997 0.1853 0.0073 -0.0160 -0.0050 -7719 843 10147 60.3
H11 -0.1244 0.2493 -0.0718 0.0057 0.0145 0.0070 1385 -973 -2206 10.8
H12 -0.0694 0.2878 -0.2312 -0.0015 0.0194 -0.0060 107 -1414 544 15.4
H13 0.0091 0.0558 -0.2563 0.0006 0.0064 -0.0001 2536 -614 -2714 1.1
H14 -0.1772 0.0542 -0.2300 -0.0134 0.0128 -0.0093 3060 -378 884 27.0
H15 -0.2290 -0.0975 -0.0534 -0.0001 0.0144 -0.0196 1073 -1117 809 16.0
H16 -0.1079 -0.1411 0.2099 -0.0024 -0.0089 0.0009 -1321 1370 2037 3.6
H17 -0.1024 -0.2798 0.1065 -0.0115 -0.0002 -0.0081 735 555 892 7.9
H18 0.1266 -0.2064 0.0455 -0.0031 0.0248 -0.0020 2689 -4889 -3672 61.1
H19 0.1357 -0.1305 0.1822 0.0004 0.0043 -0.0123 367 -134 1931 12.1
H20 0.1934 -0.0274 -0.0561 0.0156 0.0015 0.0044 -1300 573 729 8.1
H21 0.1390 0.1774 0.0449 0.0184 -0.0171 0.0119 306 6041 -2256 62.3

Sum of the work: 678.5 kJ/mol. Energy above the relaxed shape: 741.2 kJ/mol